# Deprotonation enthalpies of NC(Cl)C(=O)NCCc1ccccc1, computed (isolated molecules, 298.15 K, from a machine-learned potential, ±0.03 eV)

ion formed	atom	deprotonation enthalpy (eV)
NC(Cl)C(=O)[N-]CCc1ccccc1	N	15.037
N[C-](Cl)C(=O)NCCc1ccccc1	C	15.907